## Deprotonation enthalpy by substituent, calculated (isolated molecules, 298.15 K, ±2 kJ/mol)

substituent: molecule, product, deprotonation enthalpy (kJ/mol)
hydroxy: COc1ccc(C(CO)CC=O)cc1, COc1ccc(C([CH-]C=O)CO)cc1, 1451.4
2-oxopropyl: COc1ccc(C(CC=O)CCC(C)=O)cc1, COc1ccc(C([CH-]C=O)CCC(C)=O)cc1, 1478.6
mercapto: COc1ccc(C(CS)CC=O)cc1, COc1ccc(C([CH-]C=O)CS)cc1, 1479.8
2-thienyl: COc1ccc(C(CC=O)Cc2cccs2)cc1, COc1ccc(C([CH-]C=O)Cc2cccs2)cc1, 1485.7
methoxymethyl: COCCC(CC=O)c1ccc(OC)cc1, COCCC([CH-]C=O)c1ccc(OC)cc1, 1493.0
isopropenyl: C=C(C)CC(CC=O)c1ccc(OC)cc1, C=C(C)CC([CH-]C=O)c1ccc(OC)cc1, 1495.2
methoxy: COCC(CC=O)c1ccc(OC)cc1, COCC([CH-]C=O)c1ccc(OC)cc1, 1496.6
cyclobutyl: COc1ccc(C(CC=O)CC2CCC2)cc1, COc1ccc(C([CH-]C=O)CC2CCC2)cc1, 1502.8
H: COc1ccc(C(C)CC=O)cc1, COc1ccc(C(C)[CH-]C=O)cc1, 1503.5

hydroxymethyl: CN(C)C(N)C(=O)NCCO, CN(C)C(N)C(=O)[N-]CCO, 1452.3
acetyl: CC(=O)CNC(=O)C(N)N(C)C, CC(=O)C[N-]C(=O)C(N)N(C)C, 1460.4
acetamido: CC(=O)NCNC(=O)C(N)N(C)C, CC(=O)NC[N-]C(=O)C(N)N(C)C, 1462.6
hydroxy: CN(C)C(N)C(=O)NCO, CN(C)C(N)C(=O)[N-]CO, 1471.3
mercapto: CN(C)C(N)C(=O)NCS, CN(C)C(N)C(=O)[N-]CS, 1471.3
methoxycarbonyl: COC(=O)CNC(=O)C(N)N(C)C, COC(=O)C[N-]C(=O)C(N)N(C)C, 1476.3
methylthio: CSCNC(=O)C(N)N(C)C, CSC[N-]C(=O)C(N)N(C)C, 1479.0
benzyl: CN(C)C(N)C(=O)NCCc1ccccc1, CN(C)C(N)C(=O)[N-]CCc1ccccc1, 1483.9
isopropyl: CC(C)CNC(=O)C(N)N(C)C, CC(C)C[N-]C(=O)C(N)N(C)C, 1489.4
methoxy: COCNC(=O)C(N)N(C)C, COC[N-]C(=O)C(N)N(C)C, 1490.6
cyclopropyl: CN(C)C(N)C(=O)NCC1CC1, CN(C)C(N)C(=O)[N-]CC1CC1, 1490.7
methyl: CCNC(=O)C(N)N(C)C, CC[N-]C(=O)C(N)N(C)C, 1493.9